# Calculated reaction enthalpies from bond strengths (gas phase, 298.15 K, bond dissociation enthalpies in kcal/mol, from a machine-learned potential, ±0.5 kcal/mol)

CCC=CCS(C)(=O)=O + chloromethane, CCl -> CCS(C)(=O)=O + CCC=CCl
Broken: C-C in CCC=CCS(C)(=O)=O 105.6, C-Cl in chloromethane, CCl 83.6
Formed: C-C in CCS(C)(=O)=O 93.3, C-Cl in CCC=CCl 95.9
ΔH = 189.2 - 189.2 = 0.0 kcal/mol